Conformers (computed, isolated molecules, atoms numbered as in the SMILES, hydrogens last, ±0.1 kcal/mol):

F/C=N\CCF:

conformer	shape	relative energy (kcal/mol)
1	C2-N3-C4-C5 -114°; N3-C4-C5-F6 69°	0.00
2	C2-N3-C4-C5 -180°; N3-C4-C5-F6 180°	0.41
3	C2-N3-C4-C5 -154°; N3-C4-C5-F6 -180°	0.45

F/C=N/CCl:

conformer	shape	relative energy (kcal/mol)
1	C2-N3-C4-Cl5 -112°	0.00
2	C2-N3-C4-Cl5 179°	2.56

F/C=N\CCl:

conformer	shape	relative energy (kcal/mol)
1	C2-N3-C4-Cl5 -91°	0.00
2	C2-N3-C4-Cl5 180°	0.13

FC/C=N\CC(F)F:

conformer	shape	relative energy (kcal/mol)
1	F1-C2-C3-N4 -176°; C3-N4-C5-C6 -105°; N4-C5-C6-F7 69°	0.00
2	F1-C2-C3-N4 -176°; C3-N4-C5-C6 -110°; N4-C5-C6-F7 69°	0.02
3	F1-C2-C3-N4 -52°; C3-N4-C5-C6 -144°; N4-C5-C6-F7 70°	1.14
4	F1-C2-C3-N4 -151°; C3-N4-C5-C6 -90°; N4-C5-C6-F7 -56°	2.09
5	F1-C2-C3-N4 -64°; C3-N4-C5-C6 133°; N4-C5-C6-F7 172°	2.52

FC/C=N/CC1CCC1:

conformer	shape	relative energy (kcal/mol)
1	F1-C2-C3-N4 -137°; C3-N4-C5-C6 -126°; N4-C5-C6-C7 -53°	0.00
2	F1-C2-C3-N4 -138°; C3-N4-C5-C6 -122°; N4-C5-C6-C7 -66°	0.06
3	F1-C2-C3-N4 138°; C3-N4-C5-C6 -119°; N4-C5-C6-C7 -170°	0.10
4	F1-C2-C3-N4 -139°; C3-N4-C5-C6 114°; N4-C5-C6-C7 -173°	0.23
5	F1-C2-C3-N4 -136°; C3-N4-C5-C6 121°; N4-C5-C6-C7 167°	0.51

FC/C=N\CC1CCC1:

conformer	shape	relative energy (kcal/mol)
1	F1-C2-C3-N4 -180°; C3-N4-C5-C6 -121°; N4-C5-C6-C7 176°	0.00
2	F1-C2-C3-N4 178°; C3-N4-C5-C6 -108°; N4-C5-C6-C7 56°	0.13
3	F1-C2-C3-N4 179°; C3-N4-C5-C6 177°; N4-C5-C6-C7 -69°	0.22
4	F1-C2-C3-N4 176°; C3-N4-C5-C6 -105°; N4-C5-C6-C7 -65°	0.40